Computed conformers of C=C/C=C(/C(=O)OC(F)(F)F)[Si](C)(C)C (isolated molecules, atoms numbered as in the SMILES, hydrogens last, ±0.1 kcal/mol)

conformer,shape,energy above the lowest (kcal/mol)
1,C1-C2-C3-C4 180°; C3-C4-C5-O6 -11°; C4-C5-O7-C8 179°; C5-O7-C8-F9 -61°; C3-C4-Si12-C13 -113°,0.00
2,C1-C2-C3-C4 179°; C3-C4-C5-O6 -150°; C4-C5-O7-C8 -176°; C5-O7-C8-F9 179°; C3-C4-Si12-C13 -169°,0.26
3,C1-C2-C3-C4 -179°; C3-C4-C5-O6 -34°; C4-C5-O7-C8 178°; C5-O7-C8-F9 63°; C3-C4-Si12-C13 166°,0.70